Geometry and vibrations of CC[C@H](CO)S(=O)(=O)c1ccccc1, C10H14O3S, computed (gas phase, Å, at the energy minimum)

28
CC[C@H](CO)S(=O)(=O)c1ccccc1
H 1.24 -1.24 -2.05
H -0.07 -3.07 -0.78
H 2.39 3.74 -0.29
H -0.41 3.32 2.93
H -0.16 0.62 -1.58
S 0.87 -0.79 0.67
C 0.15 1.51 1.95
O 0.70 -1.42 1.95
C 0.18 2.88 2.15
C -0.91 -2.56 -0.32
H -2.42 -3.93 -1.01
C 0.92 0.95 0.93
H -1.41 -0.53 0.26
H -0.44 0.86 2.58
H -0.99 -2.92 0.70
H -1.45 -0.43 -2.16
C 1.76 3.12 0.33
C -0.47 -0.43 -1.67
C 1.73 1.74 0.12
O 1.99 -1.15 -0.16
H -3.03 -2.30 -0.70
H 1.01 4.75 1.50
C -2.19 -2.87 -1.09
H -2.08 -2.63 -2.15
C -0.62 -1.06 -0.29
O 0.40 -1.14 -2.52
H 2.33 1.28 -0.65
C 0.98 3.68 1.34

Harmonic vibrations (cm^-1): 41, 43, 62, 81, 158, 179, 186, 218, 253, 275, 286, 313, 327, 352, 408, 420, 470, 528, 560, 586, 622, 650, 701, 711, 738, 775, 813, 864, 865, 948, 952, 998, 1014, 1016, 1017, 1044, 1045, 1085, 1098, 1112, 1147, 1151, 1176, 1177, 1197, 1216, 1269, 1287, 1326, 1344, 1348, 1359, 1376, 1406, 1417, 1455, 1480, 1499, 1506, 1512, 1516, 1529, 1632, 1636, 3020, 3039, 3048, 3070, 3100, 3107, 3121, 3133, 3188, 3197, 3203, 3210, 3215, 3754
Zero-point energy: 605 kJ/mol
Entropy at 298.15 K (vibrations below 60 cm^-1 counted as 60): 488.8 J/(mol K)
Rotational constants (GHz): 1.137, 0.410, 0.385